## Conformers, computed (gas phase, atoms numbered as in the SMILES, hydrogens last, from a machine-learned potential, ±0.1 kcal/mol)

### CC#C/C=N/OC(=O)C[SiH3]

| conformer | shape | relative energy (kcal/mol) |
| --- | --- | --- |
| 1 | C4-N5-O6-C7 -179°; N5-O6-C7-O8 179°; O6-C7-C9-Si10 83° | 0.00 |
| 2 | C4-N5-O6-C7 177°; N5-O6-C7-O8 -2°; O6-C7-C9-Si10 -91° | 0.55 |
| 3 | C4-N5-O6-C7 180°; N5-O6-C7-O8 180°; O6-C7-C9-Si10 180° | 1.04 |
| 4 | C4-N5-O6-C7 180°; N5-O6-C7-O8 -180°; O6-C7-C9-Si10 180° | 1.04 |
| 5 | C4-N5-O6-C7 -180°; N5-O6-C7-O8 1°; O6-C7-C9-Si10 -164° | 1.40 |

19
CC#C/C=N/OC(=O)C[SiH3] conformer 1, 0.00 kcal/mol
C -4.116 1.521 0.955
C -2.898 0.731 1.076
C -1.885 0.079 1.157
C -0.713 -0.705 1.324
N 0.135 -0.780 0.366
O 1.196 -1.606 0.772
C 2.197 -1.746 -0.167
O 3.126 -2.433 0.146
C 2.061 -1.009 -1.456
Si 2.636 0.783 -1.321
H -4.021 2.246 0.150
H -4.966 0.876 0.739
H -4.318 2.055 1.881
H -0.543 -1.232 2.257
H 1.034 -1.005 -1.809
H 2.705 -1.514 -2.173
H 4.082 0.809 -1.040
H 2.374 1.444 -2.612
H 1.915 1.486 -0.246

19
CC#C/C=N/OC(=O)C[SiH3] conformer 2, 0.55 kcal/mol
C -4.353 1.469 -2.512
C -3.211 1.226 -1.641
C -2.262 1.004 -0.928
C -1.152 0.813 -0.062
N -0.554 -0.321 -0.048
O 0.501 -0.239 0.884
C 1.179 -1.429 1.019
O 0.898 -2.440 0.452
C 2.330 -1.221 1.949
Si 3.891 -0.719 1.019
H -4.153 2.306 -3.177
H -4.564 0.590 -3.116
H -5.238 1.705 -1.924
H -0.827 1.627 0.578
H 2.523 -2.163 2.460
H 2.097 -0.450 2.682
H 4.253 -1.766 0.050
H 3.661 0.556 0.315
H 4.979 -0.549 2.000

19
CC#C/C=N/OC(=O)C[SiH3] conformer 3, 1.04 kcal/mol
C -0.592 -0.089 -4.872
C -0.714 -0.491 -3.478
C -0.803 -0.809 -2.316
C -0.953 -1.246 -0.973
N -0.397 -0.580 -0.028
O -0.692 -1.215 1.192
C -0.150 -0.593 2.290
O -0.375 -1.099 3.354
C 0.667 0.646 2.089
Si 1.284 1.291 3.745
H -0.921 0.940 -5.002
H -1.198 -0.728 -5.510
H 0.444 -0.159 -5.198
H -1.533 -2.137 -0.757
H 1.492 0.430 1.409
H 0.065 1.393 1.570
H 2.075 2.510 3.474
H 0.151 1.641 4.616
H 2.151 0.295 4.396

19
CC#C/C=N/OC(=O)C[SiH3] conformer 4, 1.04 kcal/mol
C -1.762 -4.101 -2.029
C -1.747 -2.844 -1.293
C -1.717 -1.801 -0.685
C -1.756 -0.582 0.042
N -0.675 0.090 0.201
O -0.976 1.244 0.946
C 0.109 2.051 1.186
O -0.098 3.048 1.818
C 1.447 1.639 0.653
Si 2.750 2.917 1.109
H -2.394 -4.018 -2.911
H -0.757 -4.369 -2.347
H -2.151 -4.902 -1.403
H -2.695 -0.228 0.455
H 1.381 1.502 -0.426
H 1.702 0.654 1.046
H 2.877 3.028 2.571
H 2.423 4.224 0.517
H 4.036 2.448 0.552

### CC#C/C=N/OC(=O)C[Si](C)(C)C

| conformer | shape | relative energy (kcal/mol) |
| --- | --- | --- |
| 1 | C4-N5-O6-C7 -178°; N5-O6-C7-O8 180°; O6-C7-C9-Si10 91°; C7-C9-Si10-C11 -176° | 0.00 |
| 2 | C4-N5-O6-C7 179°; N5-O6-C7-O8 -174°; O6-C7-C9-Si10 -78°; C7-C9-Si10-C11 -1° | 0.24 |
| 3 | C4-N5-O6-C7 175°; N5-O6-C7-O8 -6°; O6-C7-C9-Si10 -96°; C7-C9-Si10-C11 54° | 0.46 |
| 4 | C4-N5-O6-C7 -178°; N5-O6-C7-O8 4°; O6-C7-C9-Si10 94°; C7-C9-Si10-C11 -177° | 0.46 |

### CC#C/C=N\OC(=O)C[Si](C)(C)C

| conformer | shape | relative energy (kcal/mol) |
| --- | --- | --- |
| 1 | C4-N5-O6-C7 -168°; N5-O6-C7-O8 6°; O6-C7-C9-Si10 -74°; C7-C9-Si10-C11 -159° | 0.00 |
| 2 | C4-N5-O6-C7 168°; N5-O6-C7-O8 -6°; O6-C7-C9-Si10 79°; C7-C9-Si10-C11 -73° | 0.01 |
| 3 | C4-N5-O6-C7 170°; N5-O6-C7-O8 -2°; O6-C7-C9-Si10 86°; C7-C9-Si10-C11 -63° | 0.16 |
| 4 | C4-N5-O6-C7 174°; N5-O6-C7-O8 0°; O6-C7-C9-Si10 89°; C7-C9-Si10-C11 -179° | 0.20 |
| 5 | C4-N5-O6-C7 -178°; N5-O6-C7-O8 -179°; O6-C7-C9-Si10 91°; C7-C9-Si10-C11 64° | 0.41 |

### CC#C/C=N/OC(=O)Cc1ccc(C)cc1

| conformer | shape | relative energy (kcal/mol) |
| --- | --- | --- |
| 1 | C4-N5-O6-C7 -173°; N5-O6-C7-O8 -177°; O6-C7-C9-C10 77°; C7-C9-C10-C11 65° | 0.00 |
| 2 | C4-N5-O6-C7 174°; N5-O6-C7-O8 178°; O6-C7-C9-C10 -78°; C7-C9-C10-C11 117° | 0.00 |
| 3 | C4-N5-O6-C7 172°; N5-O6-C7-O8 177°; O6-C7-C9-C10 -75°; C7-C9-C10-C11 117° | 0.01 |
| 4 | C4-N5-O6-C7 -172°; N5-O6-C7-O8 -177°; O6-C7-C9-C10 77°; C7-C9-C10-C11 -116° | 0.01 |
| 5 | C4-N5-O6-C7 176°; N5-O6-C7-O8 0°; O6-C7-C9-C10 83°; C7-C9-C10-C11 66° | 0.55 |